**Bond dissociation enthalpy by substituent, computed (gas phase, 298.15 K, machine-learned potential, ±0.5 kcal/mol)**

substituent,molecule,product,bond dissociation enthalpy (kcal/mol)
cyano,N#CCOC(=O)CC#N,[CH2]C#N + N#CCC([O])=O,77.5
carboxy,N#CCC(=O)OCC(=O)O,N#CCC([O])=O + [CH2]C(=O)O,85.1
bromo,N#CCC(=O)OCBr,N#CCC([O])=O + [CH2]Br,88.0
acetamido,CC(=O)NCOC(=O)CC#N,[CH2]NC(C)=O + N#CCC([O])=O,88.8
trifluoromethyl,N#CCC(=O)OCC(F)(F)F,N#CCC([O])=O + [CH2]C(F)(F)F,89.0
H,COC(=O)CC#N,[CH3] + N#CCC([O])=O,90.0
methoxy,COCOC(=O)CC#N,[CH2]OC + N#CCC([O])=O,92.4
ethyl,CCCOC(=O)CC#N,[CH2]CC + N#CCC([O])=O,92.8
isopropyl,CC(C)COC(=O)CC#N,[CH2]C(C)C + N#CCC([O])=O,93.2
aminomethyl,N#CCC(=O)OCCN,N#CCC([O])=O + [CH2]CN,93.6
tert-butyl,CC(C)(C)COC(=O)CC#N,[CH2]C(C)(C)C + N#CCC([O])=O,93.9
hydroxy,N#CCC(=O)OCO,N#CCC([O])=O + [CH2]O,94.9